**Bonds broken and formed (computed, gas phase, 298.15 K, bond dissociation enthalpies in kJ/mol, ±3 kJ/mol)**

O=C(NC[N+](=O)[O-])c1cccc(C2CC2)c1 + methane (C) → CNC[N+](=O)[O-] + O=Cc1cccc(C2CC2)c1; broken N-C in O=C(NC[N+](=O)[O-])c1cccc(C2CC2)c1 400.7, C-H in methane (C) 438.0; formed N-C in CNC[N+](=O)[O-] 356.1, C-H in O=Cc1cccc(C2CC2)c1 379.8; ΔH 838.7 - 735.9 = 102.8 kJ/mol